Reaction enthalpies from bond strengths, calculated (gas phase, 298.15 K, bond dissociation enthalpies in kJ/mol, machine-learned potential, ±1.8 kJ/mol)

CSCO[SiH2]N + hydrogen fluoride (F) → NF + CSCO[SiH3]
Broken: N-Si in CSCO[SiH2]N 465, F-H in hydrogen fluoride (F) 570
Formed: N-F in NF 292, Si-H in CSCO[SiH3] 379
ΔH = 1035 - 671 = 364 kJ/mol

FCCO[SiH3] + hydrogen chloride (Cl) → FCCO[SiH2]Cl + hydrogen ([H][H])
Broken: Si-H in FCCO[SiH3] 388, Cl-H in hydrogen chloride (Cl) 431
Formed: Si-Cl in FCCO[SiH2]Cl 482, H-H in hydrogen ([H][H]) 435
ΔH = 819 - 917 = -98 kJ/mol

FCO[SiH3] + methane (C) → CO[SiH3] + fluoromethane (CF)
Broken: O-C in FCO[SiH3] 435, C-H in methane (C) 438
Formed: O-C in CO[SiH3] 393, C-H in fluoromethane (CF) 423
ΔH = 873 - 816 = 57 kJ/mol